**Bond strengths (computed, gas phase, 298.15 K, ±1.9 kJ/mol)**

**OCCCB(O)O**

bond: radicals formed, bond dissociation enthalpy (kJ/mol)
C-C: [CH2]CO + [CH2]B(O)O, 366
C-C: [CH2]O + [CH2]CB(O)O, 367
C-H: OCC[CH]B(O)O + hydrogen atom ([H]), 398
C-H: O[CH]CCB(O)O + hydrogen atom ([H]), 402
C-O: hydroxyl radical ([OH]) + [CH2]CCB(O)O, 403
C-H: OC[CH]CB(O)O + hydrogen atom ([H]), 406
C-B: [CH2]CCO + O[B]O, 443
O-H: [O]CCCB(O)O + hydrogen atom ([H]), 449
O-H: [O]B(O)CCCO + hydrogen atom ([H]), 479
B-O: O[B]CCCO + hydroxyl radical ([OH]), 633

**OCCCC(F)(F)F**

C-C: [CH2]O + [CH2]CC(F)(F)F, 367
C-C: [CH2]CO + [CH2]C(F)(F)F, 392
C-O: hydroxyl radical ([OH]) + [CH2]CCC(F)(F)F, 396
C-H: O[CH]CCC(F)(F)F + hydrogen atom ([H]), 399
C-H: OC[CH]CC(F)(F)F + hydrogen atom ([H]), 421
C-C: [CH2]CCO + F[C](F)F, 428
C-H: OCC[CH]C(F)(F)F + hydrogen atom ([H]), 428
O-H: [O]CCCC(F)(F)F + hydrogen atom ([H]), 441
C-F: OCCC[C](F)F + fluorine atom ([F]), 535

**OCCCCCBr**

C-Br: [CH2]CCCCO + bromine atom ([Br]), 300
C-C: [CH2]O + [CH2]CCCBr, 361
C-C: [CH2]CCO + [CH2]CBr, 366
C-C: [CH2]CO + [CH2]CCBr, 375
C-C: [CH2]CCCO + [CH2]Br, 377
C-O: hydroxyl radical ([OH]) + [CH2]CCCCBr, 394
C-H: O[CH]CCCCBr + hydrogen atom ([H]), 397
C-H: OCCC[CH]CBr + hydrogen atom ([H]), 401
C-H: OCCCC[CH]Br + hydrogen atom ([H]), 413
C-H: OCC[CH]CCBr + hydrogen atom ([H]), 414
C-H: OC[CH]CCCBr + hydrogen atom ([H]), 416
O-H: [O]CCCCCBr + hydrogen atom ([H]), 439

**OCCCCCCF**

C-C: [CH2]O + [CH2]CCCCF, 360
C-C: [CH2]CCO + [CH2]CCF, 372
C-C: [CH2]CO + [CH2]CCCF, 372
C-C: [CH2]CCCO + [CH2]CF, 377
C-C: [CH2]CCCCO + [CH2]F, 384
C-O: hydroxyl radical ([OH]) + [CH2]CCCCCF, 393
C-H: O[CH]CCCCCF + hydrogen atom ([H]), 398
C-H: OCC[CH]CCCF + hydrogen atom ([H]), 413
C-H: OCCC[CH]CCF + hydrogen atom ([H]), 414
C-H: OCCCC[CH]CF + hydrogen atom ([H]), 414
C-H: OC[CH]CCCCF + hydrogen atom ([H]), 416
C-H: OCCCCC[CH]F + hydrogen atom ([H]), 417
O-H: [O]CCCCCCF + hydrogen atom ([H]), 437
C-F: [CH2]CCCCCO + fluorine atom ([F]), 473

**OCCCc1ccc(C(F)(F)F)cc1**

C-C: [CH2]CO + [CH2]c1ccc(C(F)(F)F)cc1, 328
C-C: [CH2]O + [CH2]Cc1ccc(C(F)(F)F)cc1, 367
C-H: OCC[CH]c1ccc(C(F)(F)F)cc1 + hydrogen atom ([H]), 372
C-O: hydroxyl radical ([OH]) + [CH2]CCc1ccc(C(F)(F)F)cc1, 397
C-H: O[CH]CCc1ccc(C(F)(F)F)cc1 + hydrogen atom ([H]), 398
C-H: OC[CH]Cc1ccc(C(F)(F)F)cc1 + hydrogen atom ([H]), 418
C-C: [CH2]CCO + FC(F)(F)c1cc[c]cc1, 437
O-H: [O]CCCc1ccc(C(F)(F)F)cc1 + hydrogen atom ([H]), 440
C-C: OCCCc1cc[c]cc1 + F[C](F)F, 465
C-H: OCCCc1[c]cc(C(F)(F)F)cc1 + hydrogen atom ([H]), 473
C-H: OCCCc1c[c]c(C(F)(F)F)cc1 + hydrogen atom ([H]), 476
C-F: OCCCc1ccc([C](F)F)cc1 + fluorine atom ([F]), 501

**OCCCc1cccs1**

C-C: [CH2]CO + [CH2]c1cccs1, 317
C-H: OCC[CH]c1cccs1 + hydrogen atom ([H]), 358
C-C: [CH2]O + [CH2]Cc1cccs1, 366
C-H: O[CH]CCc1cccs1 + hydrogen atom ([H]), 396
C-O: hydroxyl radical ([OH]) + [CH2]CCc1cccs1, 397
C-H: OC[CH]Cc1cccs1 + hydrogen atom ([H]), 420
O-H: [O]CCCc1cccs1 + hydrogen atom ([H]), 439
C-C: [CH2]CCO + [c]1cccs1, 455
C-H: OCCCc1c[c]cs1 + hydrogen atom ([H]), 482
C-H: OCCCc1[c]ccs1 + hydrogen atom ([H]), 483
C-H: OCCCc1cc[c]s1 + hydrogen atom ([H]), 491

**SCCCCc1ccccc1**

C-S: sulfanyl radical ([SH]) + [CH2]CCCc1ccccc1, 312
C-C: [CH2]CCS + benzyl radical ([CH2]c1ccccc1), 323
C-C: [CH2]S + [CH2]CCc1ccccc1, 349
S-H: [S]CCCCc1ccccc1 + hydrogen atom ([H]), 363
C-H: SCCC[CH]c1ccccc1 + hydrogen atom ([H]), 365
C-C: [CH2]CS + [CH2]Cc1ccccc1, 372
C-H: S[CH]CCCc1ccccc1 + hydrogen atom ([H]), 389
C-H: SC[CH]CCc1ccccc1 + hydrogen atom ([H]), 409
C-H: SCC[CH]Cc1ccccc1 + hydrogen atom ([H]), 413
C-C: [CH2]CCCS + phenyl radical ([c]1ccccc1), 430
C-H: SCCCCc1[c]cccc1 + hydrogen atom ([H]), 470
C-H: SCCCCc1c[c]ccc1 + hydrogen atom ([H]), 471
C-H: SCCCCc1cc[c]cc1 + hydrogen atom ([H]), 472

**[N-]=[N+]=CCCCBr**

C-C: [CH2]C=[N+]=[N-] + [CH2]CBr, 291
C-Br: [CH2]CCC=[N+]=[N-] + bromine atom ([Br]), 300
C-H: [N-]=[N+]=C[CH]CCBr + hydrogen atom ([H]), 313
C-C: [CH]=[N+]=[N-] + [CH2]CCBr, 362
C-C: [CH2]CC=[N+]=[N-] + [CH2]Br, 379
C-H: [N-]=[N+]=[C]CCCBr + hydrogen atom ([H]), 397
C-H: [N-]=[N+]=CC[CH]CBr + hydrogen atom ([H]), 405
C-H: [N-]=[N+]=CCC[CH]Br + hydrogen atom ([H]), 415